Conformers, computed (isolated molecules, atoms numbered as in the SMILES, hydrogens last, machine-learned potential, ±0.1 kcal/mol)

CC[C@H](C=O)c1ccc(C(F)(F)F)cc1:

conformer,shape,energy above the lowest (kcal/mol)
1,C1-C2-C3-C4 -175°; C2-C3-C4-O5 -5°; C2-C3-C6-C7 -115°; C8-C9-C10-F11 -152°,0.00
2,C1-C2-C3-C4 -70°; C2-C3-C4-O5 -14°; C2-C3-C6-C7 -114°; C8-C9-C10-F11 -88°,0.29
3,C1-C2-C3-C4 -171°; C2-C3-C4-O5 -117°; C2-C3-C6-C7 -115°; C8-C9-C10-F11 -154°,0.99
4,C1-C2-C3-C4 -70°; C2-C3-C4-O5 115°; C2-C3-C6-C7 -147°; C8-C9-C10-F11 -91°,1.05
5,C1-C2-C3-C4 67°; C2-C3-C4-O5 -131°; C2-C3-C6-C7 -93°; C8-C9-C10-F11 -30°,1.91

N#Cc1cc2ccc(C(N)=O)cc2o1:

conformer,shape,energy above the lowest (kcal/mol)
1,C7-C8-C9-N10 161°; C8-C9-N10-H18 -22°,0.00
2,C7-C8-C9-N10 21°; C8-C9-N10-H18 172°,0.03

O=COCCc1nnccc1SCNO:

conformer,shape,energy above the lowest (kcal/mol)
1,O1-C2-O3-C4 -2°; C2-O3-C4-C5 -81°; O3-C4-C5-C6 -64°; C4-C5-C6-N7 -80°; C10-C11-S12-C13 -97°,0.00
2,O1-C2-O3-C4 -3°; C2-O3-C4-C5 -79°; O3-C4-C5-C6 -56°; C4-C5-C6-N7 100°; C10-C11-S12-C13 15°,0.11
3,O1-C2-O3-C4 -4°; C2-O3-C4-C5 -78°; O3-C4-C5-C6 -55°; C4-C5-C6-N7 96°; C10-C11-S12-C13 -11°,0.15
4,O1-C2-O3-C4 -3°; C2-O3-C4-C5 -78°; O3-C4-C5-C6 -55°; C4-C5-C6-N7 99°; C10-C11-S12-C13 89°,0.83
5,O1-C2-O3-C4 1°; C2-O3-C4-C5 -79°; O3-C4-C5-C6 -179°; C4-C5-C6-N7 7°; C10-C11-S12-C13 -96°,1.68

CC(C)(C)BCS(C)(=O)=O:

conformer,shape,energy above the lowest (kcal/mol)
1,C1-C2-B5-C6 28°; C2-B5-C6-S7 131°; B5-C6-S7-C8 71°,0.00
2,C1-C2-B5-C6 -121°; C2-B5-C6-S7 180°; B5-C6-S7-C8 180°,0.27
3,C1-C2-B5-C6 -112°; C2-B5-C6-S7 99°; B5-C6-S7-C8 -179°,0.66

COC(=O)COC(=O)NCC(N)=O:

conformer,shape,energy above the lowest (kcal/mol)
1,C1-O2-C3-O4 0°; O2-C3-C5-O6 -177°; C3-C5-O6-C7 73°; C5-O6-C7-O8 8°; O6-C7-N9-C10 178°; hydrogen bond N12-H···O8 2.06 Å,0.00
2,C1-O2-C3-O4 -3°; O2-C3-C5-O6 -13°; C3-C5-O6-C7 -69°; C5-O6-C7-O8 -3°; O6-C7-N9-C10 180°; hydrogen bond N12-H···O8 2.07 Å,0.70
3,C1-O2-C3-O4 -2°; O2-C3-C5-O6 -9°; C3-C5-O6-C7 -68°; C5-O6-C7-O8 -9°; O6-C7-N9-C10 -172°,1.34
4,C1-O2-C3-O4 -4°; O2-C3-C5-O6 -13°; C3-C5-O6-C7 -69°; C5-O6-C7-O8 -4°; O6-C7-N9-C10 179°,1.39
5,C1-O2-C3-O4 -1°; O2-C3-C5-O6 -175°; C3-C5-O6-C7 73°; C5-O6-C7-O8 5°; O6-C7-N9-C10 -166°,1.82

O=C[C@H]1CCCOCC1:

conformer,shape,energy above the lowest (kcal/mol)
1,O1-C2-C3-C4 -123°,0.00
2,O1-C2-C3-C4 -130°,0.11
3,O1-C2-C3-C4 -128°,0.53
4,O1-C2-C3-C4 -125°,0.78
5,O1-C2-C3-C4 -161°,0.94